## Isomers, calculated (isolated molecules, 298.15 K, ±0.015 eV)

### C16H19N5O3

{"isomer": "O=C(O[C@H]1CNCCC[C@H]2CC[C@@H]21)c1nnnc2nccc(O)c12", "relative_enthalpy_ev": 0.000}
{"isomer": "O=C(O[C@H]1CNCCC[C@@H]2CC[C@H]21)c1nnnc2nccc(O)c12", "relative_enthalpy_ev": 0.005}
{"isomer": "O=C(O[C@H]1CNCCC[C@H]2CC[C@H]21)c1nnnc2nccc(O)c12", "relative_enthalpy_ev": 0.212}
{"isomer": "O=C(O[C@H]1CNCCC[C@@H]2CC[C@@H]21)c1nnnc2nccc(O)c12", "relative_enthalpy_ev": 0.090}

### C10H9N3O

{"isomer": "N#C/C=N/C(=O)Cc1ccc(N)cc1", "relative_enthalpy_ev": 0.000}
{"isomer": "N#C/C=N\\C(=O)Cc1ccc(N)cc1", "relative_enthalpy_ev": 0.012}

### C5H14OSSi

{"isomer": "C[Si](C)(C)[C@H](O)CS", "relative_enthalpy_ev": 0.782}
{"isomer": "CSCO[SiH2]C(C)C", "relative_enthalpy_ev": 0.833}
{"isomer": "CS[SiH2]OCC(C)C", "relative_enthalpy_ev": 0.000}
{"isomer": "CC(C)(C)[SiH2]OCS", "relative_enthalpy_ev": 0.768}
{"isomer": "C[Si](C)(C)C[C@H](O)S", "relative_enthalpy_ev": 0.580}
{"isomer": "C[Si](C)(C)COCS", "relative_enthalpy_ev": 1.228}

### C9H17N5O2S2

{"isomer": "CN[C@H]1CC[C@H](S(=O)(=O)Nc2ncn[nH]2)CCS1", "relative_enthalpy_ev": 0.000}
{"isomer": "CN[C@H]1CC[C@@H](S(=O)(=O)Nc2ncn[nH]2)CCS1", "relative_enthalpy_ev": 0.058}

### C21H22N2O

{"isomer": "CC(=O)[C@H](Cc1ccccc1)Cc1cccc2c1C[C@@H](N)[C@@H]2C#N", "relative_enthalpy_ev": 0.025}
{"isomer": "CC(=O)[C@H](Cc1ccccc1)Cc1cccc2c1C[C@H](N)[C@H]2C#N", "relative_enthalpy_ev": 0.013}
{"isomer": "CC(=O)[C@H](Cc1ccccc1)Cc1cccc2c1C[C@H](N)[C@@H]2C#N", "relative_enthalpy_ev": 0.000}
{"isomer": "CC(=O)[C@H](Cc1ccccc1)Cc1cccc2c1C[C@@H](N)[C@H]2C#N", "relative_enthalpy_ev": 0.039}

### C7H8N2O

{"isomer": "CC(=O)NC#CCCC#N", "relative_enthalpy_ev": 1.002}
{"isomer": "C=C(/C=C/C#N)NC(C)=O", "relative_enthalpy_ev": 0.158}
{"isomer": "C=C(C#N)/C=C\\NC(C)=O", "relative_enthalpy_ev": 0.000}
{"isomer": "C/C(=N\\O)c1ccncc1", "relative_enthalpy_ev": 0.940}

### C3H3ClF2O

{"isomer": "FC(F)[C@H]1O[C@@H]1Cl", "relative_enthalpy_ev": 1.487}
{"isomer": "O=C(Cl)CC(F)F", "relative_enthalpy_ev": 0.000}

### C15H26BNO6

{"isomer": "CO[C@H]1[C@H](C(C)(C)C)[C@H]2CC[C@@]2([N+](=O)[O-])CC[C@H]1C(=O)B(O)O", "relative_enthalpy_ev": 0.000}
{"isomer": "CO[C@H]1[C@H](C(C)(C)C)[C@@H]2CC[C@@]2([N+](=O)[O-])CC[C@@H]1C(=O)B(O)O", "relative_enthalpy_ev": 0.492}
{"isomer": "CO[C@H]1[C@H](C(C)(C)C)[C@@H]2CC[C@@]2([N+](=O)[O-])CC[C@H]1C(=O)B(O)O", "relative_enthalpy_ev": 0.565}
{"isomer": "CO[C@H]1[C@H](C(C)(C)C)[C@@H]2CC[C@]2([N+](=O)[O-])CC[C@@H]1C(=O)B(O)O", "relative_enthalpy_ev": 0.193}